Calculated heats of reaction (isolated molecules, 298.15 K, ±0.6 kcal/mol)

reaction: reaction enthalpy (kcal/mol), ΔG (kcal/mol), log10 K
CCCS(C)(=O)=O + ClCl (chlorine) = CC(Cl)CS(C)(=O)=O + Cl (hydrogen chloride): -29.9, -28.7, 21.0